Geometry, calculated (gas phase, Å, at the energy minimum)

28
C13H14O
H -5.18 -1.20 0.27
H 3.61 0.14 -1.57
C -3.20 -1.98 0.57
H 1.88 -1.22 -2.58
C 2.40 1.42 0.94
H -4.44 1.16 0.29
H -2.03 1.71 0.59
H -1.11 -2.44 0.87
C 3.16 1.37 2.03
O -0.12 -0.03 0.95
C 1.56 -0.21 -2.31
C -3.72 0.37 0.41
H 3.34 2.25 2.64
H -3.52 -3.01 0.57
C 0.33 -0.26 -1.44
C 2.59 0.49 -1.41
C -1.46 -0.34 0.74
C 2.12 0.26 0.04
H 2.57 1.56 -1.61
C -4.13 -0.96 0.40
C -2.37 0.68 0.58
C -1.85 -1.67 0.74
H 3.63 0.44 2.35
H 1.40 0.33 -3.24
H 1.94 2.36 0.65
C 0.66 -0.02 -0.17
H 2.59 -0.64 0.47
H -0.66 -0.53 -1.79
SMILES: C=C[C@@H]1CCC=C1Oc1ccccc1

17
C6H9NO
O 0.15 -1.92 -0.15
H -0.70 2.22 1.30
H 0.78 -0.80 -1.90
H 1.01 0.36 -3.90
C -0.13 -1.13 0.72
C -0.43 -1.64 2.12
H -0.30 -2.72 2.11
H 0.70 1.85 -3.19
C 0.64 0.27 -1.91
H 0.04 1.99 -0.89
C 0.16 0.91 -0.83
H -0.91 0.78 2.43
H 0.24 -1.19 2.85
C -0.21 0.34 0.46
H -1.45 -1.40 2.41
C -0.63 1.15 1.46
N 1.04 0.91 -3.06
SMILES: C=C(/C=C/N)C(C)=O

17
C6H9NO
C -0.72 0.11 -0.82
C -0.36 -0.02 0.62
H -2.31 0.58 1.24
C -1.33 0.24 1.53
H -2.86 0.18 -0.89
C 2.16 -0.62 0.51
H 0.95 -0.69 2.16
H -2.11 1.76 -0.74
H 1.85 -0.39 -1.47
O -0.01 -0.34 -1.71
C 0.95 -0.48 1.10
H 3.44 -0.80 -1.03
H -2.03 0.88 -2.28
C -2.01 0.78 -1.20
N 2.57 -0.37 -0.77
H -1.14 0.11 2.58
H 2.96 -0.93 1.17
SMILES: C=C(/C=C\N)C(C)=O

30
C12H17N
H 0.68 1.56 0.64
C -1.20 2.12 -0.22
H -2.03 1.68 -0.77
C -0.73 0.07 1.16
C 1.49 -0.68 -0.74
H -2.36 -0.57 -0.10
H 3.42 -0.23 -1.65
C 0.38 0.33 -1.06
H 2.01 -0.38 0.17
H -0.14 -1.15 4.28
H -2.14 -2.50 3.72
H 2.59 -1.58 -2.42
C 1.77 0.38 -2.91
C -1.75 -1.79 3.01
H 2.47 0.95 -3.50
C -2.37 -1.62 1.77
C -0.13 -0.11 2.41
H -3.24 -2.20 1.52
H 1.08 -1.67 -0.57
H -0.46 -0.20 -1.54
H 0.36 1.82 -2.48
C 2.44 -0.61 -1.96
C -0.63 -1.03 3.32
C -1.86 -0.69 0.86
H 1.10 -0.16 -3.59
C -0.17 1.06 0.17
H -1.61 2.60 0.67
N 1.03 1.25 -1.99
H 0.75 0.48 2.66
H -0.74 2.89 -0.84
SMILES: C[C@@H](c1ccccc1)[C@@H]1CCCN1